Molecules relaxed and distorted: computed positions (Å); atoms in the order of the SMILES, hydrogens last

**CC(=O)C/C=C\C(=O)OCC(N)=O**

Relaxed:
atom x y z
C1 2.426 -1.132 1.316
C2 1.022 -1.387 0.843
O3 0.057 -0.967 1.441
C4 0.914 -2.196 -0.443
C5 -0.454 -2.239 -1.046
C6 -1.173 -1.170 -1.397
C7 -0.673 0.207 -1.227
O8 0.487 0.543 -1.186
O9 -1.701 1.065 -1.091
C10 -1.351 2.438 -0.898
C11 -1.086 2.840 0.543
N12 -1.098 1.871 1.479
O13 -0.907 4.020 0.785
H14 2.418 -0.795 2.348
H15 2.845 -0.349 0.683
H16 3.049 -2.018 1.204
H17 1.637 -1.774 -1.144
H18 1.259 -3.205 -0.209
H19 -0.911 -3.212 -1.167
H20 -2.182 -1.277 -1.766
H21 -2.202 3.013 -1.248
H22 -0.469 2.690 -1.480
H23 -1.073 0.892 1.254
H24 -0.830 2.142 2.408

1875 meV higher:
atom x y z
C1 2.426 -1.132 1.316
C2 1.216 -1.471 0.725
O3 0.057 -0.967 1.441
C4 0.914 -2.196 -0.443
C5 -0.454 -2.239 -1.046
C6 -1.173 -1.170 -1.397
C7 -0.673 0.207 -1.227
O8 0.487 0.543 -1.186
O9 -1.701 1.065 -1.091
C10 -1.351 2.438 -0.898
C11 -1.086 2.840 0.543
N12 -1.098 1.871 1.479
O13 -0.907 4.020 0.785
H14 2.418 -0.795 2.348
H15 2.845 -0.349 0.683
H16 3.049 -2.018 1.204
H17 1.637 -1.774 -1.144
H18 1.259 -3.205 -0.209
H19 -0.911 -3.212 -1.167
H20 -2.182 -1.277 -1.766
H21 -2.202 3.013 -1.248
H22 -0.469 2.690 -1.480
H23 -1.073 0.892 1.254
H24 -0.830 2.142 2.408

**O=C(Cc1ccncc1)[C@@H](O)CCO**

Relaxed:
atom x y z
O1 -0.024 1.255 1.448
C2 0.771 0.602 0.809
C3 0.810 0.614 -0.706
C4 -0.512 0.954 -1.326
C5 -1.011 2.252 -1.310
C6 -2.250 2.507 -1.883
N7 -3.011 1.572 -2.459
C8 -2.524 0.328 -2.469
C9 -1.298 -0.028 -1.921
C10 1.865 -0.162 1.547
O11 1.757 0.092 2.923
C12 1.841 -1.671 1.308
C13 0.493 -2.284 1.604
O14 -0.396 -1.850 0.575
H15 1.559 1.364 -0.979
H16 1.171 -0.347 -1.066
H17 -0.451 3.056 -0.854
H18 -2.654 3.511 -1.878
H19 -3.148 -0.421 -2.939
H20 -0.965 -1.055 -1.948
H21 2.820 0.230 1.170
H22 1.023 0.715 3.014
H23 2.128 -1.904 0.282
H24 2.593 -2.106 1.967
H25 0.563 -3.373 1.608
H26 0.145 -1.953 2.584
H27 -1.297 -1.900 0.897

10787 meV higher:
atom x y z
O1 -0.078 1.306 1.312
C2 0.744 0.472 0.896
C3 0.888 0.613 -0.703
C4 -0.597 0.990 -1.412
C5 -0.852 2.252 -1.294
C6 -2.459 2.513 -1.767
N7 -2.915 1.605 -2.350
C8 -2.654 0.308 -2.349
C9 -1.411 -0.133 -1.801
C10 1.815 -0.180 1.387
O11 1.667 0.039 2.800
C12 1.881 -1.700 1.268
C13 0.524 -2.211 1.642
O14 -0.256 -1.758 0.730
H15 1.692 1.444 -0.925
H16 1.148 -0.248 -1.266
H17 -0.475 3.014 -0.965
H18 -2.711 3.400 -1.849
H19 -3.139 -0.630 -2.988
H20 -0.899 -1.049 -2.079
H21 2.937 0.233 0.889
H22 1.249 0.633 2.998
H23 2.093 -1.872 0.390
H24 2.721 -2.135 1.975
H25 0.479 -3.295 1.661
H26 0.392 -1.987 2.669
H27 -1.235 -1.958 1.069

**Cc1ccc(C[C@@H]([SiH3])CN)cc1**

Relaxed:
atom x y z
C1 3.825 0.295 1.890
C2 2.366 0.177 1.547
C3 1.519 1.280 1.631
C4 0.177 1.179 1.284
C5 -0.363 -0.028 0.842
C6 -1.804 -0.132 0.423
C7 -2.028 0.108 -1.086
Si8 -1.535 1.830 -1.663
C9 -1.358 -0.946 -1.966
N10 -1.818 -2.293 -1.623
C11 0.482 -1.137 0.771
C12 1.824 -1.034 1.119
H13 3.988 1.039 2.667
H14 4.406 0.597 1.017
H15 4.225 -0.656 2.239
H16 1.912 2.227 1.978
H17 -0.463 2.050 1.369
H18 -2.397 0.592 0.985
H19 -2.177 -1.126 0.671
H20 -3.110 0.046 -1.263
H21 -2.140 2.081 -2.990
H22 -2.035 2.851 -0.717
H23 -0.071 1.968 -1.790
H24 -0.278 -0.916 -1.806
H25 -1.532 -0.692 -3.019
H26 -1.339 -2.981 -2.188
H27 -2.805 -2.383 -1.833
H28 0.074 -2.086 0.446
H29 2.459 -1.910 1.064

9369 meV higher:
atom x y z
C1 3.841 0.103 1.835
C2 2.398 0.126 1.510
C3 1.691 1.238 1.600
C4 0.268 1.199 1.336
C5 -0.390 0.107 0.844
C6 -1.800 -0.109 0.528
C7 -2.211 0.242 -1.124
Si8 -1.453 1.868 -1.642
C9 -1.565 -0.886 -1.925
N10 -1.805 -2.164 -1.611
C11 0.438 -1.141 0.893
C12 1.625 -0.896 1.025
H13 3.976 1.037 2.614
H14 4.400 0.626 1.048
H15 4.358 -0.577 2.101
H16 1.931 2.064 1.883
H17 -0.362 2.075 1.330
H18 -2.373 0.535 1.026
H19 -2.031 -1.172 0.677
H20 -3.097 -0.076 -1.281
H21 -2.253 2.029 -3.081
H22 -2.138 2.905 -0.742
H23 -0.167 2.075 -1.690
H24 -0.192 -0.865 -1.905
H25 -1.335 -0.538 -2.958
H26 -1.344 -2.952 -2.328
H27 -2.885 -2.470 -1.805
H28 0.018 -1.967 0.269
H29 2.470 -1.921 1.118